Conformers of CS(=O)(=O)[C@H](CO)Cc1ccncc1 (calculated, isolated molecules, atoms numbered as in the SMILES, hydrogens last, from a machine-learned potential, ±0.004 eV):

conformer: shape | relative energy (eV)
1: C1-S2-C5-C6 -152°; S2-C5-C6-O7 76°; C5-C6-O7-H21 -66°; S2-C5-C8-C9 -66°; C5-C8-C9-C10 -70°; hydrogen bond O7-H···O4 2.01 Å | 0.000
2: C1-S2-C5-C6 175°; S2-C5-C6-O7 -77°; C5-C6-O7-H21 61°; S2-C5-C8-C9 -178°; C5-C8-C9-C10 -94°; hydrogen bond O7-H···O4 2.10 Å | 0.035
3: C1-S2-C5-C6 75°; S2-C5-C6-O7 -75°; C5-C6-O7-H21 173°; S2-C5-C8-C9 -167°; C5-C8-C9-C10 -100° | 0.064
4: C1-S2-C5-C6 178°; S2-C5-C6-O7 -77°; C5-C6-O7-H21 61°; S2-C5-C8-C9 -81°; C5-C8-C9-C10 -51°; hydrogen bond O7-H···O4 2.12 Å | 0.085
5: C1-S2-C5-C6 -75°; S2-C5-C6-O7 -73°; C5-C6-O7-H21 59°; S2-C5-C8-C9 -95°; C5-C8-C9-C10 102°; hydrogen bond O7-H···O4 2.01 Å | 0.103